**Heats of reaction, computed (isolated molecules, 298.15 K, ±0.4 to 0.9 kcal/mol)**

reaction	heat of reaction (kcal/mol)	ΔG (kcal/mol)
COc1ccc2ccc(F)cc2n1 + chlorine (ClCl) → Fc1ccc2ccc(OCCl)nc2c1 + hydrogen chloride (Cl)	-29.0	-28.3
COc1ccc2ccc(F)cc2n1 + nitric acid (O[N+](=O)[O-]) → COc1ccc2ccc(F)c([N+](=O)[O-])c2n1 + water (O)	-21.4	-20.3
C#CCC(=O)Cl + hydrogen ([H][H]) → C=CCC(=O)Cl	-42.8	-34.1
C#CCC(=O)Cl + water (O) → carboxymethylacetylene (C#CCC(=O)O) + hydrogen chloride (Cl)	-9.6	-8.8
C#Cc1nc(N(C)C)co1 + chlorine (ClCl) → C#Cc1nc(N(C)CCl)co1 + hydrogen chloride (Cl)	-33.0	-32.4
C#Cc1nc(N(C)C)co1 + nitric acid (O[N+](=O)[O-]) → C#Cc1nc(N(C)C)c([N+](=O)[O-])o1 + water (O)	-22.9	-21.7
C#CCNS(=O)(=O)c1cccc(C=C)c1 + methane (C) → acetylene (C#C) + C=Cc1cccc(S(=O)(=O)NCC)c1	3.9	3.5
C#CCNS(=O)(=O)c1cccc(C=C)c1 + chlorine (ClCl) → C#CCNS(=O)(=O)c1cc(Cl)cc(C=C)c1 + hydrogen chloride (Cl)	-28.8	-28.1